# Enthalpies of homolysis, calculated (isolated molecules, 298.15 K, from a machine-learned potential, ±2 kJ/mol)

## CC(=O)c1nc(C=O)cc(CO)n1

bond: radicals formed, enthalpy of homolysis (kJ/mol)
- C-H: CC(=O)c1nc([CH]O)cc(C=O)n1 + hydrogen atom ([H]), 325
- C-O: [CH2]c1cc(C=O)nc(C(C)=O)n1 + hydroxyl radical ([OH]), 355
- C-C: methyl radical ([CH3]) + O=[C]c1nc(C=O)cc(CO)n1, 366
- C-C: acetyl radical (C[C]=O) + O=Cc1cc(CO)n[c]n1, 385
- C-C: CC(=O)c1n[c]cc(CO)n1 + formyl radical ([CH]=O), 386
- C-H: CC(=O)c1nc([C]=O)cc(CO)n1 + hydrogen atom ([H]), 392
- C-H: [CH2]C(=O)c1nc(C=O)cc(CO)n1 + hydrogen atom ([H]), 399
- C-C: CC(=O)c1n[c]cc(C=O)n1 + [CH2]O, 411
- O-H: CC(=O)c1nc(C=O)cc(C[O])n1 + hydrogen atom ([H]), 449
- C-H: CC(=O)c1nc(C=O)[c]c(CO)n1 + hydrogen atom ([H]), 488

## CC(=O)c1nc(CN)cc(S(C)(=O)=O)n1

- C-H: CC(=O)c1nc([CH]N)cc(S(C)(=O)=O)n1 + hydrogen atom ([H]), 303
- C-S: CC(=O)c1nc(CN)cc([S](=O)=O)n1 + methyl radical ([CH3]), 311
- C-S: CC(=O)c1n[c]cc(CN)n1 + C[S](=O)=O, 312
- C-N: [CH2]c1cc(S(C)(=O)=O)nc(C(C)=O)n1 + amino radical ([NH2]), 318
- C-C: methyl radical ([CH3]) + CS(=O)(=O)c1cc(CN)nc([C]=O)n1, 365
- C-C: acetyl radical (C[C]=O) + CS(=O)(=O)c1cc(CN)n[c]n1, 384
- C-C: CC(=O)c1n[c]cc(S(C)(=O)=O)n1 + [CH2]N, 394
- C-H: [CH2]C(=O)c1nc(CN)cc(S(C)(=O)=O)n1 + hydrogen atom ([H]), 399
- N-H: CC(=O)c1nc(C[NH])cc(S(C)(=O)=O)n1 + hydrogen atom ([H]), 419
- C-H: [CH2]S(=O)(=O)c1cc(CN)nc(C(C)=O)n1 + hydrogen atom ([H]), 438
- C-H: CC(=O)c1nc(CN)[c]c(S(C)(=O)=O)n1 + hydrogen atom ([H]), 490

## CC(C)(C)c1cc(C#N)nc(C#N)n1

- C-C: methyl radical ([CH3]) + C[C](C)c1cc(C#N)nc(C#N)n1, 315
- C-C: tert-butyl radical (C[C](C)C) + N#Cc1c[c]nc(C#N)n1, 421
- C-H: [CH2]C(C)(C)c1cc(C#N)nc(C#N)n1 + hydrogen atom ([H]), 430
- C-H: CC(C)(C)c1[c]c(C#N)nc(C#N)n1 + hydrogen atom ([H]), 482
- C-C: CC(C)(C)c1c[c]nc(C#N)n1 + [C]#N, 515
- C-C: CC(C)(C)c1cc(C#N)n[c]n1 + [C]#N, 518